Calculated positions (Å), displacements from the relaxed shape (Å), forces (meV/Å, ±9) and work on the way back, half of force times distance (meV), a distorted molecule. Atoms in the order of the SMILES, hydrogens last

C[Si](C)(C)[C@](O)(C#N)CCCO

29
positions, displacements, forces, work
C -2.363 -0.908 1.128 0.018 -0.019 0.062 -163 1172 -4484 152
Si -0.692 -1.476 0.679 -0.031 -0.018 0.055 862 568 -983 46
C -0.688 -2.573 -0.785 -0.017 0.058 0.036 2294 -2833 -641 113
C 0.184 -2.198 2.076 -0.023 0.000 -0.015 1712 -1335 86 20
C 0.314 0.058 0.103 -0.027 -0.032 0.028 219 407 -1402 29
O 1.596 -0.398 -0.375 -0.006 0.014 -0.027 -692 -729 198 6
C 0.522 0.883 1.268 0.017 -0.061 0.004 -18 665 648 19
N 0.682 1.532 2.218 0.065 -0.074 0.009 -60 -92 -84 -1
C -0.453 0.874 -1.051 -0.070 -0.001 -0.016 5421 1717 2544 211
C 0.514 1.873 -1.810 0.026 0.027 0.025 -2678 -2480 -3373 110
C 1.181 2.852 -1.008 -0.061 -0.029 0.015 4203 1265 -195 148
O 2.347 2.167 -0.384 -0.035 -0.101 0.021 -554 394 -1455 25
H -2.841 -0.471 0.136 0.064 0.010 -0.066 818 -901 1767 37
H -2.384 -0.114 1.776 -0.032 0.006 -0.065 20 1767 1877 56
H -2.984 -1.670 1.423 -0.013 0.053 -0.026 -1501 -1792 888 49
H 0.410 -2.957 -1.134 0.061 -0.103 -0.003 -2391 1376 881 145
H -1.141 -3.554 -0.508 0.016 0.014 0.034 -50 599 -103 -2
H -1.210 -2.232 -1.657 -0.003 -0.007 0.023 -213 303 -418 6
H 1.250 -2.448 1.870 0.012 0.000 0.033 -671 230 -307 9
H -0.246 -3.144 2.392 0.049 -0.034 -0.025 -292 16 243 10
H 0.256 -1.520 2.889 0.033 -0.018 -0.040 -298 581 963 29
H 2.186 0.365 -0.453 0.014 0.003 0.027 -276 286 56 1
H -1.201 1.415 -0.616 0.017 0.000 -0.035 -2130 1397 1111 38
H -0.806 0.192 -1.668 0.003 0.037 0.067 -1696 -2975 -3082 161
H -0.177 2.385 -2.562 -0.018 0.017 -0.018 799 -346 929 18
H 1.223 1.300 -2.514 0.008 0.010 -0.084 -789 812 1397 58
H 0.636 3.259 -0.218 0.038 -0.063 0.043 -1254 674 1061 22
H 1.619 3.701 -1.641 0.023 0.023 0.035 -701 -1109 828 6
H 2.415 2.465 0.505 0.016 -0.054 -0.016 80 364 1049 18

Sum of the work: 1539 meV. Energy above the relaxed shape: 1539 meV